## Enthalpies of isomers, computed (isolated molecules, 298.15 K)

### C13H19N3O3S (±1.3 kJ/mol)

isomer: ΔH relative to the lowest isomer listed (kJ/mol)
- COC(=O)[C@@H]1[C@@H]2CCC[C@@H]2O[C@@]1(C)SCc1nc[nH]n1: 0
- COC(=O)[C@@H]1[C@H]2CCC[C@@H]2O[C@@]1(C)SCc1nc[nH]n1: 36
- COC(=O)[C@@H]1[C@@H]2CCC[C@H]2O[C@@]1(C)SCc1nc[nH]n1: 47
- COC(=O)[C@@H]1[C@@H]2CCC[C@@H]2O[C@]1(C)SCc1nc[nH]n1: 5

### C8H12NOP (±2 kJ/mol)

- CP(C)N(O)c1ccccc1: 98
- CP(C)c1ccc(NO)cc1: 119
- CP(C)c1cc(CO)ccn1: 0

### C15H22O2Si (±1.2 kJ/mol)

- C=C(CO/C=C\[Si](C)(C)C)c1ccc(OC)cc1: 0
- C=C(CO/C=C/[Si](C)(C)C)c1ccc(OC)cc1: 0

### C13H15F3N2 (±1.2 kJ/mol)

- FC(F)c1ncc2c(n1)C[C@@H]1[C@@H](CCC[C@H]1F)C2: 7
- FC(F)c1ncc2c(n1)C[C@@H]1[C@@H](CCC[C@@H]1F)C2: 10
- FC(F)c1ncc2c(n1)C[C@@H]1[C@H](CCC[C@H]1F)C2: 0
- FC(F)c1ncc2c(n1)C[C@@H]1[C@H](CCC[C@@H]1F)C2: 0

### C4H4BrF3O (±0.8 kJ/mol)

- C/C(=C/Br)OC(F)(F)F: 0
- C/C(=C\Br)OC(F)(F)F: 0

### C9H16NOP (±0.9 kJ/mol)

- C#CCC/C(=N/CP(C)C)OC: 18
- C#CCC/C(=N\CP(C)C)OC: 0